Geometry and vibrations of C1C[C@H]2CN[C@H](O[C@H]3CCOC3)C[C@@H]2CCN1, C13H24N2O2 (computed, isolated molecules, Å, at the energy minimum)

Vibrational wavenumbers, cm⁻¹: 28, 40, 53, 85, 112, 117, 162, 199, 219, 256, 259, 300, 324, 336, 349, 389, 418, 439, 477, 490, 523, 553, 581, 624, 639, 722, 752, 783, 837, 844, 861, 873, 881, 905, 917, 934, 955, 967, 971, 986, 1009, 1019, 1024, 1054, 1084, 1092, 1097, 1110, 1116, 1134, 1147, 1152, 1161, 1164, 1185, 1194, 1209, 1234, 1237, 1244, 1250, 1265, 1279, 1295, 1301, 1310, 1314, 1329, 1335, 1337, 1350, 1358, 1368, 1373, 1381, 1396, 1398, 1404, 1404, 1408, 1423, 1425, 1474, 1476, 1484, 1486, 1489, 1496, 1501, 1503, 1509, 1522, 1525, 2956, 2970, 2971, 2972, 2990, 2996, 3010, 3013, 3018, 3020, 3029, 3048, 3062, 3069, 3070, 3074, 3078, 3079, 3084, 3121, 3131, 3138, 3479, 3559
Zero-point energy: 234.4 kcal/mol
Entropy at 298.15 K (vibrations below 60 cm^-1 counted as 60): 522.8 J/(mol K)
Rotational constants (GHz): 1.283, 0.189, 0.179

41
C1C[C@H]2CN[C@H](O[C@H]3CCOC3)C[C@@H]2CCN1
C 0.2377 2.2763 3.6528
C -0.4657 2.4102 2.3081
C -0.6965 1.1237 1.5177
C -1.2204 1.5027 0.1288
N -1.4983 0.3742 -0.7515
C -0.3163 -0.4621 -0.8895
O -0.6101 -1.5867 -1.6760
C -0.8645 -1.2806 -3.0426
C 0.4244 -0.9252 -3.8116
C 0.4957 -1.9983 -4.8985
O -0.1922 -3.1140 -4.3597
C -1.3343 -2.5586 -3.7298
C 0.2090 -0.9560 0.4416
C 0.5231 0.1962 1.4002
C 0.9302 -0.3814 2.7589
C 1.9047 0.4636 3.5731
N 1.6333 1.8917 3.4699
H -0.3048 1.5832 4.3102
H 0.2172 3.2502 4.1430
H 0.1402 3.0899 1.7030
H -1.4358 2.8937 2.4590
H -1.4826 0.5427 2.0203
H -2.1278 2.1010 0.2235
H -0.4756 2.1341 -0.3665
H -2.2284 -0.2012 -0.3422
H 0.4497 0.1596 -1.3753
H -1.6117 -0.4897 -3.0940
H 1.2702 -1.0199 -3.1322
H 0.4133 0.0833 -4.2196
H 1.5065 -2.3115 -5.1442
H -0.0045 -1.6590 -5.8135
H -2.0948 -2.3219 -4.4833
H -1.7295 -3.2797 -3.0207
H -0.5522 -1.6097 0.8809
H 1.1022 -1.5624 0.2802
H 1.3594 0.7749 0.9912
H 1.3936 -1.3600 2.6138
H 0.0207 -0.5666 3.3365
H 1.8774 0.1051 4.6115
H 2.9185 0.3001 3.2027
H 2.2192 2.3882 4.1238